**Calculated electron affinities of radicals (isolated molecules, 298.15 K, machine-learned potential, ±0.6 kcal/mol)**

radical,anion,electron affinity (kcal/mol)
[CH2]C(=O)Oc1ccc2nc(S)[nH]c2c1,[CH2-]C(=O)Oc1ccc2nc(S)[nH]c2c1,52.4
CC(C)C1=Cc2cccc(Cl)c2[N]1,CC(C)c1cc2cccc(Cl)c2[n-]1,61.8
CC(=O)Oc1ccc2nc([S])[nH]c2c1,CC(=O)Oc1ccc2nc([S-])[nH]c2c1,68.4
CCOc1cc(NC#N)c(C(=O)OC(=O)[N]c2cc[nH]c2)nn1,CCOc1cc(NC#N)c(C(=O)OC(=O)[N-]c2cc[nH]c2)nn1,70.1
CCOc1cc(NC#N)c(C(=O)OC(=O)NC2=C[N]C=C2)nn1,CCOc1cc(NC#N)c(C(=O)OC(=O)Nc2cc[n-]c2)nn1,70.7
CC(=O)Oc1ccc2c(c1)[N]C(S)=N2,CC(=O)Oc1ccc2nc(S)[n-]c2c1,77.0
CCOc1cc([N]C#N)c(C(=O)OC(=O)Nc2cc[nH]c2)nn1,CCOc1cc([N-]C#N)c(C(=O)OC(=O)Nc2cc[nH]c2)nn1,89.1